**Conformers (computed, isolated molecules, atoms numbered as in the SMILES, hydrogens last, ±0.1 kcal/mol)**

C=CO[C@@H](C)/C=C\[Si](C)(C)C

conformer: shape, energy above the lowest (kcal/mol)
- 1: C1-C2-O3-C4 1°; C2-O3-C4-C5 168°; O3-C4-C6-C7 147°; C6-C7-Si8-C9 -68°, 0.00
- 2: C1-C2-O3-C4 -1°; C2-O3-C4-C5 82°; O3-C4-C6-C7 127°; C6-C7-Si8-C9 60°, 0.56
- 3: C1-C2-O3-C4 177°; C2-O3-C4-C5 172°; O3-C4-C6-C7 132°; C6-C7-Si8-C9 58°, 0.78
- 4: C1-C2-O3-C4 0°; C2-O3-C4-C5 81°; O3-C4-C6-C7 7°; C6-C7-Si8-C9 61°, 1.08
- 5: C1-C2-O3-C4 -169°; C2-O3-C4-C5 77°; O3-C4-C6-C7 -5°; C6-C7-Si8-C9 67°, 1.45

C=CO[C@@H](C)/C=C/c1ccc(C#N)cc1

- 1: C1-C2-O3-C4 7°; C2-O3-C4-C5 158°; O3-C4-C6-C7 -7°; C6-C7-C8-C9 -166°, 0.00
- 2: C1-C2-O3-C4 0°; C2-O3-C4-C5 81°; O3-C4-C6-C7 2°; C6-C7-C8-C9 15°, 0.68
- 3: C1-C2-O3-C4 169°; C2-O3-C4-C5 170°; O3-C4-C6-C7 124°; C6-C7-C8-C9 -4°, 1.02
- 4: C1-C2-O3-C4 169°; C2-O3-C4-C5 170°; O3-C4-C6-C7 124°; C6-C7-C8-C9 16°, 1.03

C=CO[C@@H](C=C)/C=C/Br

- 1: C1-C2-O3-C4 -1°; C2-O3-C4-C5 77°; O3-C4-C5-C6 -135°; O3-C4-C7-C8 -2°, 0.00
- 2: C1-C2-O3-C4 1°; C2-O3-C4-C5 161°; O3-C4-C5-C6 139°; O3-C4-C7-C8 133°, 0.38
- 3: C1-C2-O3-C4 8°; C2-O3-C4-C5 156°; O3-C4-C5-C6 -2°; O3-C4-C7-C8 -5°, 0.57
- 4: C1-C2-O3-C4 -7°; C2-O3-C4-C5 81°; O3-C4-C5-C6 9°; O3-C4-C7-C8 -116°, 0.76
- 5: C1-C2-O3-C4 -2°; C2-O3-C4-C5 79°; O3-C4-C5-C6 142°; O3-C4-C7-C8 125°, 0.85

C=CO[C@@H](C=C)/C=C\Br

- 1: C1-C2-O3-C4 1°; C2-O3-C4-C5 165°; O3-C4-C5-C6 2°; O3-C4-C7-C8 140°, 0.00
- 2: C1-C2-O3-C4 0°; C2-O3-C4-C5 162°; O3-C4-C5-C6 141°; O3-C4-C7-C8 140°, 0.28
- 3: C1-C2-O3-C4 -7°; C2-O3-C4-C5 83°; O3-C4-C5-C6 5°; O3-C4-C7-C8 148°, 0.76
- 4: C1-C2-O3-C4 -1°; C2-O3-C4-C5 80°; O3-C4-C5-C6 144°; O3-C4-C7-C8 143°, 1.44
- 5: C1-C2-O3-C4 169°; C2-O3-C4-C5 168°; O3-C4-C5-C6 3°; O3-C4-C7-C8 127°, 1.60

C=CO[C@@H](C=C)/C=C/C1CCC1

- 1: C1-C2-O3-C4 1°; C2-O3-C4-C5 162°; O3-C4-C5-C6 3°; O3-C4-C7-C8 132°; C7-C8-C9-C10 127°, 0.00
- 2: C1-C2-O3-C4 1°; C2-O3-C4-C5 162°; O3-C4-C5-C6 -126°; O3-C4-C7-C8 132°; C7-C8-C9-C10 128°, 0.43
- 3: C1-C2-O3-C4 -7°; C2-O3-C4-C5 82°; O3-C4-C5-C6 7°; O3-C4-C7-C8 125°; C7-C8-C9-C10 132°, 1.29
- 4: C1-C2-O3-C4 1°; C2-O3-C4-C5 160°; O3-C4-C5-C6 140°; O3-C4-C7-C8 132°; C7-C8-C9-C10 -52°, 2.03

C=CO[C@@H](C=C)/C=C\C1CCC1

- 1: C1-C2-O3-C4 2°; C2-O3-C4-C5 162°; O3-C4-C5-C6 142°; O3-C4-C7-C8 147°; C7-C8-C9-C10 126°, 0.00
- 2: C1-C2-O3-C4 2°; C2-O3-C4-C5 163°; O3-C4-C5-C6 4°; O3-C4-C7-C8 135°; C7-C8-C9-C10 125°, 0.03
- 3: C1-C2-O3-C4 2°; C2-O3-C4-C5 165°; O3-C4-C5-C6 -127°; O3-C4-C7-C8 148°; C7-C8-C9-C10 -138°, 0.41
- 4: C1-C2-O3-C4 -8°; C2-O3-C4-C5 83°; O3-C4-C5-C6 5°; O3-C4-C7-C8 140°; C7-C8-C9-C10 -136°, 0.77
- 5: C1-C2-O3-C4 3°; C2-O3-C4-C5 165°; O3-C4-C5-C6 -122°; O3-C4-C7-C8 -39°; C7-C8-C9-C10 112°, 1.54